Relaxed molecules, computed positions (Å). Atoms in the order of the SMILES, hydrogens last

**CC(=O)N/C=C/C(=O)OCF**

Bonds of each atom but hydrogen, with their lengths:
C1: C2 1.505, H12 1.088, H13 1.089, H14 1.085
C2: C1 1.505, O3 1.209, N4 1.385
O3: C2 1.209
N4: C2 1.385, C5 1.376, H15 1.005
C5: N4 1.376, C6 1.340, H16 1.080
C6: C5 1.340, C7 1.460, H17 1.081
C7: C6 1.460, O8 1.204, O9 1.369
O8: C7 1.204
O9: C7 1.369, C10 1.396
C10: O9 1.396, F11 1.368, H18 1.086, H19 1.084
F11: C10 1.368

Double bonds: C2=O3, C5=C6, C7=O8

Angles: C1–C2–O3 123°, C1–C2–N4 115°, O3–C2–N4 122°, C2–N4–C5 122°, N4–C5–C6 124°, C5–C6–C7 123°, C6–C7–O8 124°, C6–C7–O9 113°, O8–C7–O9 123°, C7–O9–C10 115°, O9–C10–F11 109°

atom x y z
C1 2.525 1.166 -2.774
C2 1.544 1.234 -1.635
O3 1.183 2.271 -1.129
N4 1.054 0.008 -1.216
C5 0.130 -0.105 -0.202
C6 -0.374 -1.273 0.219
C7 -1.347 -1.366 1.303
O8 -1.823 -2.396 1.705
O9 -1.678 -0.142 1.818
C10 -2.544 -0.167 2.913
F11 -1.825 -0.385 4.056
H12 1.993 1.362 -3.703
H13 3.017 0.198 -2.850
H14 3.267 1.946 -2.638
H15 1.386 -0.825 -1.670
H16 -0.156 0.840 0.236
H17 -0.089 -2.219 -0.219
H18 -3.272 -0.967 2.814
H19 -2.990 0.819 2.972

**C=C(C)CP(=O)(OC)OC**

Bonds of each atom but hydrogen, with their lengths:
C1: C2 1.335, H11 1.081, H12 1.082
C2: C1 1.335, C3 1.499, C4 1.507
C3: C2 1.499, H13 1.091, H14 1.091, H15 1.087
C4: C2 1.507, P5 1.794, H16 1.092, H17 1.089
P5: C4 1.794, O6 1.464, O7 1.579, O9 1.587
O6: P5 1.464
O7: P5 1.579, C8 1.435
C8: O7 1.435, H18 1.084, H19 1.088, H20 1.087
O9: P5 1.587, C10 1.435
C10: O9 1.435, H21 1.087, H22 1.086, H23 1.087

Double bonds: C1=C2, P5=O6

Angles: C1–C2–C3 123°, C1–C2–C4 121°, C3–C2–C4 116°, C2–C4–P5 112°, C4–P5–O6 116°, C4–P5–O7 100°, C4–P5–O9 106°, O6–P5–O7 117°, O6–P5–O9 113°, O7–P5–O9 102°, P5–O7–C8 118°, P5–O9–C10 120°

atom x y z
C1 0.324 -2.663 0.339
C2 1.025 -1.623 -0.118
C3 1.706 -1.622 -1.453
C4 1.153 -0.362 0.698
P5 0.012 0.906 0.141
O6 0.104 1.281 -1.271
O7 0.309 2.043 1.196
C8 -0.387 3.290 1.056
O9 -1.435 0.417 0.573
C10 -2.326 -0.133 -0.408
H11 -0.155 -2.635 1.308
H12 0.219 -3.565 -0.249
H13 1.346 -0.791 -2.062
H14 2.781 -1.487 -1.327
H15 1.534 -2.557 -1.981
H16 2.157 0.058 0.614
H17 0.945 -0.547 1.751
H18 0.031 3.958 1.801
H19 -1.449 3.145 1.243
H20 -0.234 3.695 0.059
H21 -2.237 0.412 -1.344
H22 -3.329 -0.034 -0.004
H23 -2.093 -1.183 -0.568

**O=C(O)OCS**

Bonds of each atom but hydrogen, with their lengths:
O1: C2 1.202
C2: O1 1.202, O3 1.334, O4 1.330
O3: C2 1.334, H7 0.963
O4: C2 1.330, C5 1.432
C5: O4 1.432, S6 1.794, H8 1.084, H9 1.084
S6: C5 1.794, H10 1.336

Double bond: O1=C2

Angles: O1–C2–O3 125°, O1–C2–O4 126°, O3–C2–O4 108°, C2–O4–C5 114°, O4–C5–S6 114°

atom x y z
O1 -0.942 0.675 0.958
C2 -0.058 -0.131 1.078
O3 0.497 -0.501 2.233
O4 0.529 -0.806 0.094
C5 0.046 -0.470 -1.212
S6 0.672 1.088 -1.844
H7 0.048 0.007 2.917
H8 -1.038 -0.465 -1.206
H9 0.426 -1.253 -1.858
H10 -0.180 1.858 -1.161

**C=C[C@@H](O/C=C\S(C)(=O)=O)SC**

Bonds of each atom but hydrogen, with their lengths:
C1: C2 1.332, H13 1.083, H14 1.080
C2: C1 1.332, C3 1.497, H15 1.083
C3: C2 1.497, O4 1.431, S11 1.800, H16 1.094
O4: C3 1.431, C5 1.343
C5: O4 1.343, C6 1.336, H17 1.086
C6: C5 1.336, S7 1.751, H18 1.078
S7: C6 1.751, C8 1.765, O9 1.435, O10 1.432
C8: S7 1.765, H19 1.087, H20 1.086, H21 1.088
O9: S7 1.435
O10: S7 1.432
S11: C3 1.800, C12 1.802
C12: S11 1.802, H22 1.087, H23 1.087, H24 1.086

Double bonds: C1=C2, C5=C6, S7=O9, S7=O10

Angles: C1–C2–C3 124°, C2–C3–O4 112°, C2–C3–S11 113°, O4–C3–S11 108°, C3–O4–C5 115°, O4–C5–C6 122°, C5–C6–S7 122°, C6–S7–C8 104°, C6–S7–O9 109°, C6–S7–O10 107°, C8–S7–O9 107°, C8–S7–O10 108°, O9–S7–O10 120°, C3–S11–C12 100°

atom x y z
C1 1.128 -2.156 -0.352
C2 -0.175 -2.427 -0.406
C3 -1.252 -1.403 -0.229
O4 -0.740 -0.190 0.332
C5 -0.394 -0.254 1.628
C6 0.422 0.648 2.181
S7 1.252 1.868 1.238
C8 -0.038 2.908 0.630
O9 1.871 1.244 0.104
O10 2.046 2.625 2.158
S11 -2.075 -0.989 -1.775
C12 -0.652 -0.457 -2.744
H13 1.499 -1.157 -0.159
H14 1.851 -2.943 -0.511
H15 -0.532 -3.426 -0.624
H16 -2.049 -1.787 0.414
H17 -0.840 -1.053 2.212
H18 0.644 0.641 3.236
H19 -0.717 2.307 0.031
H20 -0.545 3.368 1.473
H21 0.452 3.663 0.018
H22 -0.095 0.308 -2.210
H23 -1.056 -0.039 -3.663
H24 -0.002 -1.295 -2.979

**C[C@@H]1C(=O)NC(=O)[C@@H]1c1ccco1**

Bonds of each atom but hydrogen, with their lengths:
C1: C2 1.527, H14 1.091, H15 1.088, H16 1.086
C2: C1 1.527, C3 1.520, C8 1.546, H17 1.087
C3: C2 1.520, O4 1.205, N5 1.385
O4: C3 1.205
N5: C3 1.385, C6 1.382, H18 1.008
C6: N5 1.382, O7 1.204, C8 1.525
O7: C6 1.204
C8: C2 1.546, C6 1.525, C9 1.482, H19 1.095
C9: C8 1.482, C10 1.355, O13 1.365
C10: C9 1.355, C11 1.435, H20 1.074
C11: C10 1.435, C12 1.353, H21 1.074
C12: C11 1.353, O13 1.362, H22 1.073
O13: C9 1.365, C12 1.362

Double bonds: C3=O4, C6=O7
Aromatic bonds: C9:C10, C9:O13, C10:C11, C11:C12, C12:O13

Angles: C1–C2–C3 108°, C1–C2–C8 114°, C3–C2–C8 104°, C2–C3–O4 128°, C2–C3–N5 107°, O4–C3–N5 125°, C3–N5–C6 115°, N5–C6–O7 125°, N5–C6–C8 107°, O7–C6–C8 128°, C2–C8–C6 104°, C2–C8–C9 116°, C6–C8–C9 113°, C8–C9–C10 135°, C8–C9–O13 115°, C10–C9–O13 110°, C9–C10–C11 106°, C10–C11–C12 106°, C11–C12–O13 111°, C9–O13–C12 107°

atom x y z
C1 -0.423 1.396 1.254
C2 0.113 1.548 -0.168
C3 -0.959 2.216 -1.013
O4 -1.348 3.354 -0.943
N5 -1.476 1.251 -1.862
C6 -0.844 0.024 -1.795
O7 -1.196 -0.969 -2.377
C8 0.374 0.209 -0.896
C9 0.647 -0.961 -0.029
C10 -0.019 -2.103 0.269
C11 0.787 -2.794 1.234
C12 1.877 -2.019 1.440
O13 1.814 -0.893 0.676
H14 -1.308 0.759 1.270
H15 -0.693 2.374 1.648
H16 0.329 0.949 1.898
H17 0.997 2.181 -0.160
H18 -2.270 1.418 -2.460
H19 1.219 0.341 -1.579
H20 -0.949 -2.422 -0.164
H21 0.582 -3.741 1.698
H22 2.750 -2.117 2.056

**C=C/C=C(/CF)C(=O)C=C**

Bonds of each atom but hydrogen, with their lengths:
C1: C2 1.341, H11 1.080, H12 1.083
C2: C1 1.341, C3 1.449, H13 1.078
C3: C2 1.449, C4 1.352, H14 1.086
C4: C3 1.352, C5 1.497, C7 1.493
C5: C4 1.497, F6 1.398, H15 1.088, H16 1.089
F6: C5 1.398
C7: C4 1.493, O8 1.219, C9 1.491
O8: C7 1.219
C9: C7 1.491, C10 1.334, H17 1.081
C10: C9 1.334, H18 1.081, H19 1.081

Double bonds: C1=C2, C3=C4, C7=O8, C9=C10

Angles: C1–C2–C3 121°, C2–C3–C4 128°, C3–C4–C5 118°, C3–C4–C7 123°, C5–C4–C7 118°, C4–C5–F6 111°, C4–C7–O8 122°, C4–C7–C9 117°, O8–C7–C9 121°, C7–C9–C10 120°

atom x y z
C1 -1.551 2.205 2.403
C2 -0.755 1.345 1.752
C3 -0.944 1.094 0.337
C4 -0.255 0.254 -0.467
C5 -0.664 0.147 -1.903
F6 -1.434 -1.000 -2.118
C7 0.890 -0.578 0.008
O8 1.532 -0.286 1.002
C9 1.234 -1.785 -0.797
C10 2.346 -2.473 -0.533
H11 -1.429 2.398 3.459
H12 -2.343 2.735 1.889
H13 0.041 0.828 2.264
H14 -1.764 1.641 -0.119
H15 -1.273 1.002 -2.188
H16 0.195 0.077 -2.569
H17 0.559 -2.095 -1.582
H18 3.007 -2.153 0.260
H19 2.606 -3.356 -1.099